**Bonds broken and formed (computed, gas phase, 298.15 K, bond dissociation enthalpies in kJ/mol, from a machine-learned potential, ±1.9 kJ/mol)**

CC(C)C1=NNCC1 + Cl (hydrogen chloride) -> CC(CCl)C1=NNCC1 + [H][H] (hydrogen): ΔH 63.5 kJ/mol
  broken: C-H in CC(C)C1=NNCC1 426.9, Cl-H in Cl (hydrogen chloride) 431.1
  formed: C-Cl in CC(CCl)C1=NNCC1 359.1, H-H in [H][H] (hydrogen) 435.4

CCC=CS + OO (hydrogen peroxide) -> O (water) + CCC=C(O)S: ΔH -282.2 kJ/mol
  broken: H-C in CCC=CS 438.1, O-O in OO (hydrogen peroxide) 209.5
  formed: H-O in O (water) 496.4, C-O in CCC=C(O)S 433.4

O=C(CCO)NO + C (methane) -> COCCC(=O)NO + [H][H] (hydrogen): ΔH 92.7 kJ/mol
  broken: O-H in O=C(CCO)NO 446.3, C-H in C (methane) 438.0
  formed: O-C in COCCC(=O)NO 356.2, H-H in [H][H] (hydrogen) 435.4

CCCC(=O)Br + Br (hydrogen bromide) -> O=C(Br)CBr + CC (ethane): ΔH 44.7 kJ/mol
  broken: C-C in CCCC(=O)Br 357.6, Br-H in Br (hydrogen bromide) 364.7
  formed: C-Br in O=C(Br)CBr 254.8, C-H in CC (ethane) 422.8

CC(CC#N)CC(=O)O + S (hydrogen sulfide) -> O=C(O)CS + CCCC#N: ΔH 37.8 kJ/mol
  broken: C-C in CC(CC#N)CC(=O)O 363.9, S-H in S (hydrogen sulfide) 380.5
  formed: C-S in O=C(O)CS 287.3, C-H in CCCC#N 419.3